Vibrations (computed, gas phase, harmonic)

C[C@](O)(c1nnc[nH]1)[C@@](O)(OC/C=C/[N+](=O)[O-])C1CCCC1, C13H20N4O5

Vibrational wavenumbers, cm⁻¹: 18, 27, 48, 60, 80, 84, 88, 108, 138, 162, 170, 191, 200, 225, 242, 244, 266, 270, 286, 316, 320, 322, 351, 362, 391, 448, 512, 525, 527, 561, 583, 617, 620, 632, 682, 688, 726, 740, 762, 789, 800, 843, 847, 852, 888, 897, 927, 931, 945, 958, 967, 974, 975, 1010, 1023, 1024, 1039, 1045, 1056, 1058, 1087, 1101, 1108, 1120, 1143, 1174, 1185, 1198, 1205, 1224, 1240, 1252, 1255, 1268, 1282, 1298, 1310, 1321, 1333, 1337, 1354, 1357, 1382, 1393, 1405, 1408, 1412, 1461, 1492, 1495, 1497, 1498, 1500, 1504, 1510, 1524, 1538, 1584, 1588, 1717, 3005, 3022, 3035, 3042, 3048, 3064, 3079, 3080, 3093, 3104, 3110, 3127, 3138, 3152, 3195, 3286, 3292, 3456, 3661, 3847
Zero-point energy: 9.382 eV
Entropy at 298.15 K (vibrations below 60 cm^-1 counted as 60): 624.9 J/(mol K)
Rotational constants (GHz): 0.437, 0.222, 0.176

O=C=C/C=C\CF, C5H5FO

Vibrational wavenumbers, cm⁻¹: 35, 81, 136, 247, 278, 470, 520, 564, 613, 647, 752, 979, 986, 1004, 1047, 1132, 1163, 1264, 1288, 1340, 1398, 1478, 1519, 1696, 2185, 3060, 3115, 3169, 3192, 3218
Zero-point energy: 2.391 eV
Entropy at 298.15 K (vibrations below 60 cm^-1 counted as 60): 358.4 J/(mol K)
Rotational constants (GHz): 11.001, 0.953, 0.910

C=C[C@H](OC/C=C\O)B(O)O, C6H11BO4

Vibrational wavenumbers, cm⁻¹: 41, 48, 80, 107, 129, 151, 219, 248, 295, 326, 338, 369, 464, 498, 520, 554, 614, 638, 653, 670, 680, 775, 848, 935, 948, 954, 972, 1001, 1026, 1032, 1047, 1074, 1092, 1148, 1153, 1241, 1257, 1300, 1318, 1324, 1360, 1390, 1403, 1447, 1458, 1464, 1515, 1679, 1706, 2989, 3010, 3109, 3141, 3150, 3193, 3215, 3238, 3747, 3794, 3858
Zero-point energy: 4.833 eV
Entropy at 298.15 K (vibrations below 60 cm^-1 counted as 60): 453.1 J/(mol K)
Rotational constants (GHz): 1.596, 0.717, 0.581

C[P@H]C#N, C2H4NP

Vibrational wavenumbers, cm⁻¹: 154, 182, 308, 420, 611, 696, 724, 894, 928, 1031, 1334, 1473, 1481, 2224, 2424, 3055, 3143, 3163
Zero-point energy: 1.503 eV
Entropy at 298.15 K (vibrations below 60 cm^-1 counted as 60): 303.1 J/(mol K)
Rotational constants (GHz): 14.176, 3.862, 3.166

C=C[C@H](COC)S/C=C/C(C)=O, C9H14O2S

Vibrational wavenumbers, cm⁻¹: 26, 32, 49, 71, 98, 112, 116, 119, 150, 213, 216, 223, 274, 289, 347, 351, 374, 435, 564, 566, 600, 724, 760, 804, 849, 885, 913, 944, 963, 973, 988, 1020, 1044, 1051, 1074, 1163, 1177, 1189, 1195, 1220, 1244, 1270, 1284, 1309, 1324, 1333, 1394, 1416, 1464, 1474, 1482, 1484, 1501, 1510, 1524, 1613, 1685, 1741, 2980, 2999, 3021, 3041, 3057, 3069, 3110, 3143, 3147, 3160, 3165, 3175, 3182, 3239
Zero-point energy: 5.809 eV
Entropy at 298.15 K (vibrations below 60 cm^-1 counted as 60): 518.3 J/(mol K)
Rotational constants (GHz): 1.776, 0.326, 0.287

C=C[C@H](COC)S/C=C\C(C)=O, C9H14O2S

Vibrational wavenumbers, cm⁻¹: 30, 37, 68, 74, 87, 92, 98, 165, 208, 222, 232, 272, 287, 306, 332, 351, 392, 506, 532, 574, 641, 678, 730, 745, 817, 834, 888, 941, 972, 990, 1011, 1018, 1023, 1046, 1115, 1159, 1176, 1186, 1205, 1220, 1243, 1271, 1289, 1317, 1343, 1381, 1404, 1421, 1463, 1473, 1482, 1486, 1501, 1512, 1528, 1613, 1688, 1721, 2974, 2999, 3016, 3039, 3057, 3079, 3110, 3145, 3148, 3158, 3160, 3162, 3187, 3241
Zero-point energy: 5.819 eV
Entropy at 298.15 K (vibrations below 60 cm^-1 counted as 60): 512.5 J/(mol K)
Rotational constants (GHz): 1.829, 0.326, 0.286